Calculated tautomers (isolated molecules, 298.15 K, from a machine-learned potential, ±3 kJ/mol)

tautomer A                           tautomer B                           ΔH (A to B) (kJ/mol)  ΔG (A to B) (kJ/mol)  B at equilibrium (%)
OC(=NC1CCCCCS1)n1cnc2ccccc21         O=C(NC1CCCCCS1)n1cnc2ccccc21         -53.4                 -54.2                 >99
OC(=NC1CCCCN1)n1ccnc1                O=C(NC1CCCCN1)n1ccnc1                -40.3                 -43.8                 >99
OC(=NC1CCCCc2c1ccc1c2CCS1)c1ccccc1   O=C(NC1CCCCc2c1ccc1c2CCS1)c1ccccc1   -51.4                 -52.2                 >99
OC(=NC1CCCNC1)N(c1cncs1)C1CCC(O)CS1  O=C(NC1CCCNC1)N(c1cncs1)C1CCC(O)CS1  -58.4                 -62.7                 >99
OC(=NC1CCCc2scnc21)NC1CCCNC1         O=C(NC1CCCNC1)NC1CCCc2scnc21         -54.5                 -57.1                 >99